Calculated conformers (isolated molecules, atoms numbered as in the SMILES, hydrogens last, machine-learned potential, ±0.4 kJ/mol):

C(=C\c1ccccc1)/CCCc1ccccc1:

conformer,shape,ΔE (kJ/mol)
1,C1-C2-C3-C4 -11°; C2-C1-C9-C10 121°; C1-C9-C10-C11 -61°; C9-C10-C11-C12 -60°; C10-C11-C12-C13 -64°,0.0
2,C1-C2-C3-C4 179°; C2-C1-C9-C10 -121°; C1-C9-C10-C11 62°; C9-C10-C11-C12 61°; C10-C11-C12-C13 67°,0.2
3,C1-C2-C3-C4 -12°; C2-C1-C9-C10 -122°; C1-C9-C10-C11 61°; C9-C10-C11-C12 60°; C10-C11-C12-C13 68°,0.3
4,C1-C2-C3-C4 22°; C2-C1-C9-C10 132°; C1-C9-C10-C11 -63°; C9-C10-C11-C12 75°; C10-C11-C12-C13 60°,2.9
5,C1-C2-C3-C4 -11°; C2-C1-C9-C10 116°; C1-C9-C10-C11 177°; C9-C10-C11-C12 180°; C10-C11-C12-C13 88°,4.4

C=CCc1cccc(C[N+](=O)[O-])c1:

conformer,shape,ΔE (kJ/mol)
1,C1-C2-C3-C4 -1°; C2-C3-C4-C5 90°; C7-C8-C9-N10 91°; C8-C9-N10-O11 -90°,0.0
2,C1-C2-C3-C4 1°; C2-C3-C4-C5 91°; C7-C8-C9-N10 -87°; C8-C9-N10-O11 -89°,0.2
3,C1-C2-C3-C4 118°; C2-C3-C4-C5 123°; C7-C8-C9-N10 84°; C8-C9-N10-O11 -89°,0.2
4,C1-C2-C3-C4 119°; C2-C3-C4-C5 -65°; C7-C8-C9-N10 86°; C8-C9-N10-O11 87°,0.6
5,C1-C2-C3-C4 120°; C2-C3-C4-C5 -53°; C7-C8-C9-N10 -88°; C8-C9-N10-O11 90°,0.6

CCOc1cnc(C(=O)N(Cn2cncn2)[Si](C)(C)C)nn1:

conformer,shape,ΔE (kJ/mol)
1,C1-C2-O3-C4 -179°; C2-O3-C4-C5 -179°; N6-C7-C8-O9 -49°; C7-C8-N10-C11 166°; C8-N10-C11-N12 89°,0.0
2,C1-C2-O3-C4 79°; C2-O3-C4-C5 -178°; N6-C7-C8-O9 51°; C7-C8-N10-C11 -167°; C8-N10-C11-N12 -89°,1.6
3,C1-C2-O3-C4 79°; C2-O3-C4-C5 -179°; N6-C7-C8-O9 51°; C7-C8-N10-C11 3°; C8-N10-C11-N12 71°,1.9
4,C1-C2-O3-C4 -79°; C2-O3-C4-C5 178°; N6-C7-C8-O9 -62°; C7-C8-N10-C11 174°; C8-N10-C11-N12 81°,2.2
5,C1-C2-O3-C4 80°; C2-O3-C4-C5 -179°; N6-C7-C8-O9 114°; C7-C8-N10-C11 168°; C8-N10-C11-N12 88°,7.6